Calculated reaction enthalpies from bond strengths (isolated molecules, 298.15 K, bond dissociation enthalpies in kcal/mol, machine-learned potential, ±0.6 kcal/mol)

CC(=O)c1cccc(NCS(C)(=O)=O)c1 + hydrogen sulfide (S) → CS(=O)(=O)CS + CC(=O)c1cccc(N)c1
Broken: C-N in CC(=O)c1cccc(NCS(C)(=O)=O)c1 77.2, S-H in hydrogen sulfide (S) 90.9
Formed: C-S in CS(=O)(=O)CS 77.1, N-H in CC(=O)c1cccc(N)c1 91.6
ΔH = 168.1 - 168.7 = -0.6 kcal/mol